# Isomers of C10H11ClN6O2S, calculated (gas phase, 298.15 K, machine-learned potential, ±0.013 eV)

| isomer | enthalpy above the lowest of these (eV) |
| --- | --- |
| NS(=O)(=O)c1[nH]ncc1C[C@@H]1Cc2nnncc2[C@H]1Cl | 0.000 |
| NS(=O)(=O)c1[nH]ncc1C[C@@H]1Cc2nnncc2[C@@H]1Cl | 0.099 |